Calculated enthalpies of homolysis of C#CCSCC#N (gas phase, 298.15 K, from a machine-learned potential, ±0.019 eV):

bond: radicals formed; enthalpy of homolysis (eV)
C-S: C#C[CH2] + N#CC[S]; 2.784
C-S: C#CC[S] + [CH2]C#N; 2.892
C-H: C#C[CH]SCC#N + [H]; 3.681
C-H: C#CCS[CH]C#N + [H]; 3.747
C-C: C#CCS[CH2] + [C]#N; 4.860
C-C: [C]#C + [CH2]SCC#N; 5.122
C-H: [C]#CCSCC#N + [H]; 5.796